Vibrations of CC(=O)OCSSCC(N)=O, C5H9NO3S2 (calculated, isolated molecules, harmonic)

Vibrational wavenumbers, cm⁻¹: 46, 52, 63, 84, 101, 134, 147, 162, 210, 280, 335, 379, 416, 434, 468, 504, 525, 547, 604, 654, 660, 722, 773, 824, 876, 918, 967, 1013, 1066, 1078, 1107, 1173, 1241, 1265, 1291, 1345, 1385, 1412, 1447, 1453, 1484, 1492, 1625, 1764, 1813, 3057, 3060, 3086, 3139, 3155, 3170, 3180, 3587, 3719
Zero-point energy: 93.6 kcal/mol
Entropy at 298.15 K (vibrations below 60 cm^-1 counted as 60): 478.7 J/(mol K)
Rotational constants (GHz): 1.057, 0.711, 0.522